Enthalpies of isomers (computed, gas phase, 298.15 K)

C15H23NS (±1.1 kJ/mol):

| isomer | enthalpy above the lowest of these (kJ/mol) |
| --- | --- |
| C[C@H](c1nccs1)[C@H]1CC[C@@H]2CCCC[C@H]2C1 | 0 |
| C[C@H](c1nccs1)[C@@H]1CC[C@H]2CCCC[C@H]2C1 | 11 |
| C[C@H](c1nccs1)[C@H]1CC[C@H]2CCCC[C@@H]2C1 | 25 |
| C[C@H](c1nccs1)[C@H]1CC[C@H]2CCCC[C@H]2C1 | 36 |

C11H12N2O4S2 (±3 kJ/mol):

| isomer | enthalpy above the lowest of these (kJ/mol) |
| --- | --- |
| Cn1ccc(S(C)(=O)=O)c1S(=O)(=O)c1ccncc1 | 0 |
| CO/C=C\c1cnc(OCS)c(S(=O)(=O)CC#N)c1 | 58 |

C11H13Br (±0.9 kJ/mol):

| isomer | enthalpy above the lowest of these (kJ/mol) |
| --- | --- |
| BrC/C=C/CCc1ccccc1 | 0 |
| BrC/C=C\CCc1ccccc1 | 1 |

C13H23N3O4 (±1.3 kJ/mol):

| isomer | enthalpy above the lowest of these (kJ/mol) |
| --- | --- |
| CNCC(=O)[C@]1(O[C@@H]2C[C@H]([N+](=O)[O-])C2)CCC[C@H]1NC | 0 |
| CNCC(=O)[C@]1(O[C@@H]2C[C@H]([N+](=O)[O-])C2)CCC[C@@H]1NC | 2 |
| CNCC(=O)[C@]1(O[C@@H]2C[C@@H]([N+](=O)[O-])C2)CCC[C@H]1NC | 2 |
| CNCC(=O)[C@]1(O[C@@H]2C[C@@H]([N+](=O)[O-])C2)CCC[C@@H]1NC | 4 |

C9H15NOSi (±2 kJ/mol):

| isomer | enthalpy above the lowest of these (kJ/mol) |
| --- | --- |
| COc1ccc([Si](C)(C)C)cn1 | 0 |
| C[Si](C)(CN)c1ccc(O)cc1 | 8 |
| C[Si](C)(CO)c1cccc(N)c1 | 13 |
| C[Si](C)(C)c1ccncc1CO | 17 |
| C[Si](C)(C)ONc1ccccc1 | 24 |
| C[Si](C)(C)N(O)c1ccccc1 | 75 |
| C[Si](C)(C)c1cccc(NO)c1 | 126 |
| C[Si](C)(C)c1ccccc1NO | 127 |

C9H15O3P (±2 kJ/mol):

| isomer | enthalpy above the lowest of these (kJ/mol) |
| --- | --- |
| CC(=O)O[C@H]1CC[C@H](P(C)C)C1=O | 0 |
| C=CCCC(=O)OC(=O)CP(C)C | 44 |
| CC(=O)CC(=O)CCC(=O)P(C)C | 45 |
| CP(C)COCOCc1ccco1 | 187 |

C15H19N3S (±1.2 kJ/mol):

| isomer | enthalpy above the lowest of these (kJ/mol) |
| --- | --- |
| N#C[C@]12CCCC[C@@H]1[C@@H](CSc1ccncn1)CC2 | 0 |
| N#C[C@]12CCCC[C@H]1[C@H](CSc1ccncn1)CC2 | 3 |
| N#C[C@]12CCCC[C@@H]1[C@H](CSc1ccncn1)CC2 | 9 |
| N#C[C@]12CCCC[C@H]1[C@@H](CSc1ccncn1)CC2 | 12 |

C8H10O4 (±0.9 kJ/mol):

| isomer | enthalpy above the lowest of these (kJ/mol) |
| --- | --- |
| C=CC/C=C/C(=O)OCC(=O)O | 0 |
| C=CC/C=C\C(=O)OCC(=O)O | 7 |